**Enthalpies of homolysis of O=C(O)CCN=CO (calculated, isolated molecules, 298.15 K, from a machine-learned potential, ±0.5 kcal/mol)**

| bond | radicals formed | enthalpy of homolysis (kcal/mol) |
| --- | --- | --- |
| O-H | [O]C(=O)CCN=CO + [H] (hydrogen atom) | 110.1 |
| C-O | O=[C]CCN=CO + [OH] (hydroxyl radical) | 109.9 |
| C-O | [CH]=NCCC(=O)O + [OH] (hydroxyl radical) | 108.4 |
| C-H | O=C(O)CCN=[C]O + [H] (hydrogen atom) | 104.1 |
| O-H | [O]C=NCCC(=O)O + [H] (hydrogen atom) | 99.3 |
| C-H | O=C(O)[CH]CN=CO + [H] (hydrogen atom) | 95.4 |
| C-C | O=[C]O + [CH2]CN=CO | 94.6 |
| C-H | O=C(O)C[CH]N=CO + [H] (hydrogen atom) | 90.4 |
| C-N | [CH2]CC(=O)O + [N]=CO | 84.1 |
| C-C | [CH2]C(=O)O + [CH2]N=CO | 77.5 |